# Computed vibrations (gas phase, harmonic)

## NN[C@]1(N)CCS[C@@H]2CCCC[C@H]21, C9H19N3S

Harmonic vibrations (cm^-1): 77, 101, 138, 156, 200, 251, 253, 279, 288, 327, 330, 339, 358, 371, 409, 428, 454, 482, 509, 551, 647, 718, 767, 772, 808, 824, 859, 870, 891, 899, 940, 957, 977, 988, 1008, 1036, 1051, 1068, 1077, 1084, 1119, 1126, 1141, 1151, 1171, 1215, 1224, 1248, 1250, 1289, 1303, 1310, 1312, 1321, 1349, 1362, 1369, 1374, 1382, 1388, 1390, 1410, 1466, 1482, 1490, 1492, 1492, 1500, 1510, 1672, 1677, 2986, 3016, 3018, 3020, 3023, 3026, 3045, 3060, 3073, 3075, 3077, 3082, 3106, 3119, 3452, 3477, 3495, 3572, 3585
Zero-point energy: 7.863 eV
Entropy at 298.15 K (vibrations below 60 cm^-1 counted as 60): 456.0 J/(mol K)
Rotational constants (GHz): 0.945, 0.635, 0.427

## NN[C@]1(NC[C@H]2CCc3occc32)CN[C@H]2CCCC[C@H]21, C16H26N4O

Harmonic vibrations (cm^-1): 24, 31, 57, 73, 91, 104, 119, 148, 163, 192, 203, 216, 227, 254, 284, 303, 321, 352, 368, 392, 424, 442, 457, 474, 501, 557, 601, 605, 613, 623, 670, 691, 707, 743, 753, 777, 786, 795, 815, 826, 851, 862, 869, 879, 909, 912, 918, 929, 944, 966, 985, 995, 1012, 1022, 1032, 1051, 1061, 1073, 1077, 1087, 1097, 1108, 1116, 1118, 1134, 1153, 1163, 1177, 1183, 1187, 1218, 1224, 1233, 1247, 1254, 1266, 1272, 1284, 1290, 1301, 1319, 1329, 1334, 1338, 1351, 1354, 1369, 1378, 1384, 1388, 1392, 1395, 1404, 1410, 1446, 1471, 1477, 1483, 1490, 1491, 1495, 1502, 1508, 1510, 1515, 1519, 1526, 1655, 1666, 2958, 3008, 3010, 3011, 3016, 3023, 3025, 3036, 3040, 3042, 3046, 3060, 3063, 3063, 3073, 3086, 3088, 3100, 3113, 3261, 3288, 3444, 3456, 3543, 3560, 3590
Zero-point energy: 11.415 eV
Entropy at 298.15 K (vibrations below 60 cm^-1 counted as 60): 583.3 J/(mol K)
Rotational constants (GHz): 0.719, 0.157, 0.152

## NN[C@]1(NC[C@H]2CCc3occc32)CN[C@@H]2CCCC[C@H]21, C16H26N4O

Harmonic vibrations (cm^-1): 11, 31, 46, 61, 88, 102, 129, 158, 184, 199, 217, 223, 239, 266, 299, 323, 331, 338, 381, 401, 418, 434, 451, 466, 493, 542, 577, 598, 614, 629, 678, 696, 716, 740, 759, 780, 794, 809, 826, 836, 853, 863, 866, 891, 902, 911, 919, 946, 960, 961, 988, 1001, 1009, 1022, 1025, 1053, 1065, 1079, 1082, 1092, 1105, 1121, 1128, 1139, 1146, 1156, 1165, 1176, 1182, 1204, 1222, 1233, 1244, 1250, 1250, 1265, 1273, 1277, 1290, 1303, 1307, 1311, 1332, 1333, 1347, 1354, 1363, 1373, 1376, 1382, 1382, 1394, 1400, 1412, 1465, 1468, 1476, 1489, 1490, 1491, 1492, 1501, 1507, 1512, 1514, 1516, 1527, 1660, 1671, 2909, 2991, 3012, 3019, 3021, 3024, 3029, 3040, 3048, 3056, 3060, 3072, 3072, 3076, 3081, 3084, 3093, 3109, 3114, 3247, 3287, 3438, 3456, 3475, 3513, 3578
Zero-point energy: 11.422 eV
Entropy at 298.15 K (vibrations below 60 cm^-1 counted as 60): 580.5 J/(mol K)
Rotational constants (GHz): 0.617, 0.176, 0.159

## NN[C@]1(NC[C@H]2CCc3occc32)CN[C@@H]2CCCC[C@@H]21, C16H26N4O

Harmonic vibrations (cm^-1): 28, 33, 47, 53, 87, 122, 142, 159, 171, 177, 210, 219, 221, 272, 283, 315, 321, 341, 367, 390, 420, 430, 473, 479, 504, 565, 585, 611, 621, 649, 654, 690, 722, 736, 740, 779, 788, 792, 820, 836, 855, 859, 862, 880, 894, 916, 918, 933, 953, 965, 974, 993, 1009, 1025, 1038, 1048, 1061, 1065, 1086, 1090, 1095, 1103, 1110, 1128, 1141, 1160, 1163, 1178, 1180, 1194, 1219, 1231, 1240, 1250, 1263, 1268, 1277, 1281, 1293, 1302, 1310, 1311, 1327, 1338, 1346, 1354, 1364, 1372, 1380, 1386, 1388, 1395, 1398, 1403, 1465, 1474, 1482, 1484, 1489, 1491, 1497, 1498, 1509, 1513, 1515, 1521, 1528, 1661, 1672, 2921, 3011, 3018, 3028, 3031, 3032, 3043, 3043, 3047, 3049, 3055, 3058, 3072, 3073, 3081, 3094, 3095, 3102, 3115, 3246, 3287, 3443, 3465, 3519, 3522, 3573
Zero-point energy: 11.422 eV
Entropy at 298.15 K (vibrations below 60 cm^-1 counted as 60): 581.6 J/(mol K)
Rotational constants (GHz): 0.710, 0.155, 0.143

## NN[C@]1(NCCNCCO)CSCc2sc(N)nc21, C10H20N6OS2

Harmonic vibrations (cm^-1): 43, 55, 69, 72, 92, 116, 126, 136, 152, 173, 196, 211, 223, 251, 261, 267, 293, 310, 320, 349, 355, 365, 384, 392, 426, 464, 529, 546, 555, 574, 603, 609, 635, 691, 715, 722, 734, 758, 781, 799, 816, 830, 870, 892, 901, 914, 917, 953, 970, 983, 1064, 1073, 1092, 1095, 1107, 1137, 1153, 1156, 1172, 1190, 1196, 1202, 1215, 1228, 1247, 1253, 1278, 1288, 1306, 1311, 1342, 1351, 1363, 1366, 1368, 1391, 1412, 1449, 1472, 1476, 1476, 1500, 1511, 1517, 1521, 1527, 1559, 1574, 1598, 1675, 1703, 2950, 2973, 3005, 3008, 3032, 3052, 3056, 3057, 3080, 3095, 3099, 3118, 3440, 3449, 3451, 3520, 3525, 3567, 3608, 3655
Zero-point energy: 8.930 eV
Entropy at 298.15 K (vibrations below 60 cm^-1 counted as 60): 594.6 J/(mol K)
Rotational constants (GHz): 0.455, 0.244, 0.192

## NN[C@]1(O)CC[C@H]2CC[C@@](Cl)(CO)SC[C@H]2S1, C10H19ClN2O2S2

Harmonic vibrations (cm^-1): 30, 60, 78, 115, 128, 145, 154, 161, 195, 224, 242, 253, 269, 289, 297, 319, 323, 330, 343, 358, 372, 394, 408, 418, 459, 511, 559, 570, 580, 597, 645, 664, 676, 729, 751, 766, 794, 852, 879, 888, 930, 940, 954, 977, 991, 1021, 1043, 1052, 1087, 1099, 1108, 1111, 1138, 1152, 1174, 1189, 1222, 1225, 1246, 1262, 1272, 1282, 1298, 1306, 1310, 1338, 1346, 1353, 1378, 1386, 1392, 1398, 1417, 1420, 1423, 1456, 1479, 1482, 1490, 1498, 1503, 1506, 1675, 3009, 3021, 3023, 3030, 3037, 3040, 3047, 3060, 3068, 3091, 3101, 3116, 3118, 3123, 3490, 3506, 3599, 3750, 3818
Zero-point energy: 8.195 eV
Entropy at 298.15 K (vibrations below 60 cm^-1 counted as 60): 558.0 J/(mol K)
Rotational constants (GHz): 0.708, 0.217, 0.208